Conformers of O[C@@H]1CN[C@@H](O)C1 (calculated, isolated molecules, atoms numbered as in the SMILES, hydrogens last, ±0.1 kcal/mol)

conformer: shape, relative energy (kcal/mol)
1: H8-O1-C2-C3 170°; N4-C5-O6-H14 -45°, 0.00
2: H8-O1-C2-C3 46°; N4-C5-O6-H14 -75°, 0.22
3: H8-O1-C2-C3 46°; N4-C5-O6-H14 73°, 0.78
4: H8-O1-C2-C3 170°; N4-C5-O6-H14 34°, 1.32
5: H8-O1-C2-C3 -172°; N4-C5-O6-H14 -70°, 2.62